**Bond lengths and angles of c1cc(SCC[C@@]23CC[C@H]2CS[C@@H]2CCCC[C@@H]23)cs1 (calculated, isolated molecules, atoms numbered as in the SMILES, hydrogens last)**

| bond | length (Å) |
| --- | --- |
| C1:C2 | 1.365 |
| C2:C3 | 1.427 |
| C3-S4 | 1.762 |
| S4-C5 | 1.818 |
| C5-C6 | 1.523 |
| C6-C7 | 1.538 |
| C7-C8 | 1.558 |
| C8-C9 | 1.557 |
| C9-C10 | 1.544 |
| C10-C11 | 1.505 |
| C11-S12 | 1.829 |
| S12-C13 | 1.839 |
| C13-C14 | 1.530 |
| C14-C15 | 1.523 |
| C15-C16 | 1.523 |
| C16-C17 | 1.525 |
| C17-C18 | 1.528 |
| C3:C19 | 1.371 |
| C19:S20 | 1.707 |
| S20:C1 | 1.712 |
| C10-C7 | 1.542 |
| C18-C13 | 1.546 |
| C18-C7 | 1.530 |

| angle | value (degrees) |
| --- | --- |
| C2-C1-S20 | 111.6 |
| C1-C2-C3 | 112.4 |
| C2-C3-S4 | 124.1 |
| C2-C3-C19 | 112.1 |
| S4-C3-C19 | 123.8 |
| C3-S4-C5 | 99.2 |
| S4-C5-C6 | 113.3 |
| C5-C6-C7 | 112.4 |
| C6-C7-C8 | 107.3 |
| C6-C7-C10 | 111.9 |
| C6-C7-C18 | 111.2 |
| C8-C7-C10 | 86.3 |
| C8-C7-C18 | 125.4 |
| C10-C7-C18 | 112.3 |